Conformers, calculated (gas phase, atoms numbered as in the SMILES, hydrogens last, ±0.4 kJ/mol):

**COC(=O)[C@H]1[C@H](C)[C@H]([N+](=O)[O-])CS[C@@](C)(C(=O)C(C)C)[C@@H]1Cl**

| conformer | shape | relative energy (kJ/mol) |
| --- | --- | --- |
| 1 | C1-O2-C3-O4 -4°; O2-C3-C5-C6 140°; C6-C8-N9-O10 -28°; S13-C14-C16-O17 94°; C14-C16-C18-C19 -102° | 0.00 |
| 2 | C1-O2-C3-O4 -2°; O2-C3-C5-C6 111°; C6-C8-N9-O10 -69°; S13-C14-C16-O17 -119°; C14-C16-C18-C19 -124° | 2.28 |
| 3 | C1-O2-C3-O4 4°; O2-C3-C5-C6 -71°; C6-C8-N9-O10 -69°; S13-C14-C16-O17 -120°; C14-C16-C18-C19 -124° | 4.84 |
| 4 | C1-O2-C3-O4 4°; O2-C3-C5-C6 -72°; C6-C8-N9-O10 109°; S13-C14-C16-O17 89°; C14-C16-C18-C19 -108° | 5.04 |
| 5 | C1-O2-C3-O4 -2°; O2-C3-C5-C6 112°; C6-C8-N9-O10 110°; S13-C14-C16-O17 67°; C14-C16-C18-C19 -155° | 6.13 |

**COC(=O)[C@H]1[C@@H](C)[C@H]([N+](=O)[O-])CS[C@@](C)(C(=O)C(C)C)[C@H]1Cl**

| conformer | shape | relative energy (kJ/mol) |
| --- | --- | --- |
| 1 | C1-O2-C3-O4 -6°; O2-C3-C5-C6 -178°; C6-C8-N9-O10 -60°; S13-C14-C16-O17 6°; C14-C16-C18-C19 113° | 0.00 |
| 2 | C1-O2-C3-O4 2°; O2-C3-C5-C6 60°; C6-C8-N9-O10 -66°; S13-C14-C16-O17 -171°; C14-C16-C18-C19 -86° | 1.15 |
| 3 | C1-O2-C3-O4 -4°; O2-C3-C5-C6 159°; C6-C8-N9-O10 -69°; S13-C14-C16-O17 -164°; C14-C16-C18-C19 -92° | 5.85 |
| 4 | C1-O2-C3-O4 2°; O2-C3-C5-C6 -31°; C6-C8-N9-O10 107°; S13-C14-C16-O17 -164°; C14-C16-C18-C19 -91° | 10.50 |

**COC(=O)[C@H]1[C@@H](C)[C@@H]([N+](=O)[O-])CS[C@](C)(C(=O)C(C)C)[C@H]1Cl**

| conformer | shape | relative energy (kJ/mol) |
| --- | --- | --- |
| 1 | C1-O2-C3-O4 5°; O2-C3-C5-C6 87°; C6-C8-N9-O10 42°; S13-C14-C16-O17 -108°; C14-C16-C18-C19 108° | 0.00 |
| 2 | C1-O2-C3-O4 -2°; O2-C3-C5-C6 176°; C6-C8-N9-O10 106°; S13-C14-C16-O17 -117°; C14-C16-C18-C19 109° | 1.13 |
| 3 | C1-O2-C3-O4 2°; O2-C3-C5-C6 81°; C6-C8-N9-O10 -71°; S13-C14-C16-O17 -96°; C14-C16-C18-C19 107° | 8.89 |
| 4 | C1-O2-C3-O4 -2°; O2-C3-C5-C6 -104°; C6-C8-N9-O10 -107°; S13-C14-C16-O17 -105°; C14-C16-C18-C19 -135° | 10.76 |
| 5 | C1-O2-C3-O4 -3°; O2-C3-C5-C6 -105°; C6-C8-N9-O10 -107°; S13-C14-C16-O17 -66°; C14-C16-C18-C19 -86° | 11.88 |

**CSc1cccnc1CF**

| conformer | shape | relative energy (kJ/mol) |
| --- | --- | --- |
| 1 | C1-S2-C3-C4 -22°; N7-C8-C9-F10 -119° | 0.00 |
| 2 | C1-S2-C3-C4 94°; N7-C8-C9-F10 -108° | 0.62 |
| 3 | C1-S2-C3-C4 -91°; N7-C8-C9-F10 11° | 12.05 |

18
CSc1cccnc1CF conformer 1, 0.00 kJ/mol
C 2.59 -1.27 -0.26
S 1.33 -0.57 -1.33
C 0.06 -0.17 -0.18
C -0.05 -0.77 1.08
C -1.08 -0.38 1.92
C -1.97 0.59 1.48
N -1.89 1.16 0.28
C -0.90 0.79 -0.53
C -0.84 1.49 -1.86
F -0.98 0.57 -2.89
H 2.32 -2.26 0.10
H 3.48 -1.36 -0.88
H 2.80 -0.61 0.58
H 0.66 -1.52 1.40
H -1.19 -0.82 2.90
H -2.78 0.93 2.11
H -1.66 2.20 -1.92
H 0.11 1.99 -2.00

18
CSc1cccnc1CF conformer 2, 0.62 kJ/mol
C 0.79 0.55 2.53
S 1.32 -0.79 1.43
C 0.60 -0.24 -0.09
C 1.35 0.52 -0.98
C 0.78 0.90 -2.19
C -0.52 0.50 -2.47
N -1.25 -0.23 -1.63
C -0.71 -0.60 -0.47
C -1.60 -1.42 0.43
F -2.01 -0.65 1.52
H -0.30 0.58 2.59
H 1.20 0.32 3.51
H 1.18 1.50 2.19
H 2.36 0.79 -0.72
H 1.34 1.49 -2.91
H -0.99 0.77 -3.40
H -1.07 -2.28 0.83
H -2.48 -1.71 -0.13

18
CSc1cccnc1CF conformer 3, 12.05 kJ/mol
C 1.87 -1.93 -0.27
S 1.55 -0.83 1.14
C 0.43 0.30 0.36
C 0.91 1.45 -0.26
C 0.01 2.33 -0.85
C -1.34 2.02 -0.77
N -1.82 0.94 -0.16
C -0.95 0.09 0.39
C -1.52 -1.12 1.09
F -2.85 -1.27 0.83
H 2.34 -1.38 -1.08
H 2.55 -2.70 0.09
H 0.95 -2.39 -0.61
H 1.98 1.64 -0.28
H 0.35 3.22 -1.35
H -2.08 2.68 -1.21
H -1.39 -1.03 2.17
H -1.00 -2.02 0.77

**c1cc2c([nH]1)C[C@H]1CCCCN[C@H]1C2**

| conformer | shape | relative energy (kJ/mol) |
| --- | --- | --- |
| 1 | differs in other angles | 0.00 |
| 2 | differs in other angles | 1.97 |
| 3 | differs in other angles | 3.54 |
| 4 | differs in other angles | 7.17 |
| 5 | differs in other angles | 19.68 |